Reaction thermochemistry (computed, gas phase, 298.15 K, ±0.6 kcal/mol)

| reaction | reaction enthalpy (kcal/mol) | Gibbs energy of reaction (kcal/mol) |
| --- | --- | --- |
| CC(=O)CC1CC1=O + CO -> COC1(O)CC1CC(C)=O | -23.5 | -9.8 |
| CC(=O)NC1CC1=O + CN -> CN=C1CC1NC(C)=O + O | -6.6 | -5.3 |
| CC(C)C1CC1=O + NO -> CC(C)C1CC1=NO + O | -12.4 | -10.9 |
| COC(=O)C1CC1=O + O -> COC(=O)C1CC1(O)O | -18.4 | -6.3 |